**Bond dissociation enthalpies of O=P(O)(O)c1ccccn1 (calculated, gas phase, 298.15 K, ±0.02 eV)**

| bond | radicals formed | bond dissociation enthalpy (eV) |
| --- | --- | --- |
| O-P | O=[P](O)c1ccccn1 + [OH] | 5.183 |
| C-P | O=[P](O)O + [c]1ccccn1 | 4.230 |
| O-H | [O]P(=O)(O)c1ccccn1 + [H] | 4.947 |
| C-H | O=P(O)(O)c1[c]cccn1 + [H] | 4.968 |
| C-H | O=P(O)(O)c1c[c]ccn1 + [H] | 4.881 |
| C-H | O=P(O)(O)c1cc[c]cn1 + [H] | 4.939 |
| C-H | O=P(O)(O)c1ccc[c]n1 + [H] | 4.722 |